**Enthalpies of isomers, calculated (gas phase, 298.15 K)**

C15H21F3N2O3S (±1.4 kJ/mol)

| isomer | enthalpy above the lowest of these (kJ/mol) |
| --- | --- |
| FC(F)(F)O[C@@H]1OCCC[C@H]1Oc1cccn1C[C@H]1NCCCS1 | 0.0 |
| FC(F)(F)O[C@@H]1OCCC[C@@H]1Oc1cccn1C[C@H]1NCCCS1 | 16.6 |
| FC(F)(F)O[C@@H]1OCCC[C@@H]1Oc1cccn1C[C@@H]1NCCCS1 | 22.0 |
| FC(F)(F)O[C@@H]1OCCC[C@H]1Oc1cccn1C[C@@H]1NCCCS1 | 22.2 |

C16H23NO4 (±1.3 kJ/mol)

| isomer | enthalpy above the lowest of these (kJ/mol) |
| --- | --- |
| CCO[C@@H]1Cc2occc2CN[C@@H]2CO[C@H](C(C)=O)C[C@H]21 | 13.6 |
| CCO[C@@H]1Cc2occc2CN[C@@H]2CO[C@@H](C(C)=O)C[C@H]21 | 3.8 |
| CCO[C@@H]1Cc2occc2CN[C@@H]2CO[C@H](C(C)=O)C[C@@H]21 | 0.0 |
| CCO[C@@H]1Cc2occc2CN[C@H]2CO[C@@H](C(C)=O)C[C@@H]21 | 10.5 |

C5H8BrNO2 (±1.7 kJ/mol)

| isomer | enthalpy above the lowest of these (kJ/mol) |
| --- | --- |
| COC(=O)C/N=C/CBr | 36.2 |
| N#CCC[C@@H](O)[C@H](O)Br | 0.0 |

C14H12O3 (±3 kJ/mol)

| isomer | enthalpy above the lowest of these (kJ/mol) |
| --- | --- |
| O=C(O)[C@@H](Oc1ccccc1)c1ccccc1 | 43.5 |
| O=C(/C=C/c1ccco1)COc1ccccc1 | 204.8 |
| COC(=O)/C=C/c1cccc(-c2ccco2)c1 | 121.2 |
| COC(=O)c1ccc(Oc2ccccc2)cc1 | 58.7 |
| O=C(OCO)c1cccc(-c2ccccc2)c1 | 0.0 |
| c1ccc(O[C@@H]2O[C@H]2Oc2ccccc2)cc1 | 217.7 |
| O=C(O)c1cccc(OCc2ccccc2)c1 | 22.6 |
| O=C(/C=C/c1ccco1)OCc1ccccc1 | 130.3 |

C14H13NO2Si (±1.2 kJ/mol)

| isomer | enthalpy above the lowest of these (kJ/mol) |
| --- | --- |
| O=[N+]([O-])c1ccc(-c2cccc(/C=C\[SiH3])c2)cc1 | 7.0 |
| O=[N+]([O-])c1ccc(-c2cccc(/C=C/[SiH3])c2)cc1 | 0.0 |

C7H5N3 (±1.9 kJ/mol)

| isomer | enthalpy above the lowest of these (kJ/mol) |
| --- | --- |
| C=Cc1ccnc(C#N)n1 | 84.6 |
| C=Cc1cnc(C#N)cn1 | 99.2 |
| C=Cc1ncc(C#N)cn1 | 73.9 |
| c1cc2ccnnc2cn1 | 99.2 |
| c1cnc2nccnc2c1 | 9.0 |
| c1cc2nccnc2cn1 | 15.1 |
| c1cnc2nnccc2c1 | 99.1 |
| c1cnc2cnncc2c1 | 87.9 |
| c1cc2ncncc2cn1 | 0.0 |
| C#C[C@@H]1Cc2nncnc21 | 392.8 |

C14H17ClNOP (±1.2 kJ/mol)

| isomer | enthalpy above the lowest of these (kJ/mol) |
| --- | --- |
| CCOc1cnc(Cl)cc1C#C[C@@H]1C[C@H]1P(C)C | 0.0 |
| CCOc1cnc(Cl)cc1C#C[C@@H]1C[C@@H]1P(C)C | 1.2 |

C15H18F3NO3S (±1.4 kJ/mol)

| isomer | enthalpy above the lowest of these (kJ/mol) |
| --- | --- |
| COc1ccccc1/C=C/[C@@H]1CCC[C@]1(C(F)(F)F)S(N)(=O)=O | 6.9 |
| COc1ccccc1/C=C\[C@@H]1CCC[C@]1(C(F)(F)F)S(N)(=O)=O | 3.1 |
| COc1ccccc1/C=C/[C@@H]1CCC[C@@]1(C(F)(F)F)S(N)(=O)=O | 11.4 |
| COc1ccccc1/C=C\[C@@H]1CCC[C@@]1(C(F)(F)F)S(N)(=O)=O | 0.0 |